Calculated bond dissociation enthalpies (isolated molecules, 298.15 K, ±2 kJ/mol)

**N#Cc1ccc(S)nc1**

bond	radicals formed	bond dissociation enthalpy (kJ/mol)
C-S	N#Cc1cc[c]nc1 + [SH] (sulfanyl radical)	359.5
S-H	N#Cc1ccc([S])nc1 + [H] (hydrogen atom)	366.6
C-H	N#Cc1[c]nc(S)cc1 + [H] (hydrogen atom)	457.0
C-H	N#Cc1[c]cc(S)nc1 + [H] (hydrogen atom)	477.6
C-H	N#Cc1c[c]c(S)nc1 + [H] (hydrogen atom)	477.6
C-C	[C]#N + Sc1cc[c]cn1	560.1

**NCc1ccc(F)nc1**

bond	radicals formed	bond dissociation enthalpy (kJ/mol)
C-N	[NH2] (amino radical) + [CH2]c1ccc(F)nc1	310.6
C-H	N[CH]c1ccc(F)nc1 + [H] (hydrogen atom)	340.5
C-C	[CH2]N + Fc1cc[c]cn1	408.2
N-H	[NH]Cc1ccc(F)nc1 + [H] (hydrogen atom)	420.2
C-H	NCc1[c]nc(F)cc1 + [H] (hydrogen atom)	453.7
C-H	NCc1[c]cc(F)nc1 + [H] (hydrogen atom)	473.6
C-H	NCc1c[c]c(F)nc1 + [H] (hydrogen atom)	479.8
C-F	NCc1cc[c]nc1 + [F] (fluorine atom)	529.1

**NCc1ccc(N)nc1**

bond	radicals formed	bond dissociation enthalpy (kJ/mol)
C-N	[NH2] (amino radical) + [CH2]c1ccc(N)nc1	305.4
C-H	N[CH]c1ccc(N)nc1 + [H] (hydrogen atom)	341.3
N-H	[NH]c1ccc(CN)cn1 + [H] (hydrogen atom)	394.2
C-C	[CH2]N + Nc1cc[c]cn1	406.1
N-H	[NH]Cc1ccc(N)nc1 + [H] (hydrogen atom)	419.7
C-N	NCc1cc[c]nc1 + [NH2] (amino radical)	438.4
C-H	NCc1[c]nc(N)cc1 + [H] (hydrogen atom)	449.1
C-H	NCc1[c]cc(N)nc1 + [H] (hydrogen atom)	468.9
C-H	NCc1c[c]c(N)nc1 + [H] (hydrogen atom)	471.0

**NCc1ccc(O)nc1**

bond	radicals formed	bond dissociation enthalpy (kJ/mol)
C-N	[NH2] (amino radical) + [CH2]c1ccc(O)nc1	306.0
C-H	N[CH]c1ccc(O)nc1 + [H] (hydrogen atom)	339.9
O-H	NCc1ccc([O])nc1 + [H] (hydrogen atom)	397.4
C-C	[CH2]N + Oc1cc[c]cn1	405.0
N-H	[NH]Cc1ccc(O)nc1 + [H] (hydrogen atom)	420.5
C-H	NCc1[c]nc(O)cc1 + [H] (hydrogen atom)	452.5
C-H	NCc1[c]cc(O)nc1 + [H] (hydrogen atom)	469.0
C-O	NCc1cc[c]nc1 + [OH] (hydroxyl radical)	478.5
C-H	NCc1c[c]c(O)nc1 + [H] (hydrogen atom)	479.3

**NCc1ccc(S)cn1**

bond	radicals formed	bond dissociation enthalpy (kJ/mol)
C-N	[NH2] (amino radical) + [CH2]c1ccc(S)cn1	308.6
S-H	NCc1ccc([S])cn1 + [H] (hydrogen atom)	333.7
C-H	N[CH]c1ccc(S)cn1 + [H] (hydrogen atom)	335.1
C-S	NCc1cc[c]cn1 + [SH] (sulfanyl radical)	368.0
C-C	[CH2]N + Sc1cc[c]nc1	388.5
N-H	[NH]Cc1ccc(S)cn1 + [H] (hydrogen atom)	418.2
C-H	NCc1ccc(S)[c]n1 + [H] (hydrogen atom)	446.3
C-H	NCc1c[c]c(S)cn1 + [H] (hydrogen atom)	469.9
C-H	NCc1[c]cc(S)cn1 + [H] (hydrogen atom)	472.4

**Nc1ccc(Cl)cn1**

bond	radicals formed	bond dissociation enthalpy (kJ/mol)
N-H	[NH]c1ccc(Cl)cn1 + [H] (hydrogen atom)	394.8
C-Cl	Nc1cc[c]cn1 + [Cl] (chlorine atom)	407.9
C-N	[NH2] (amino radical) + Clc1cc[c]nc1	441.8
C-H	Nc1ccc(Cl)[c]n1 + [H] (hydrogen atom)	455.1
C-H	Nc1[c]cc(Cl)cn1 + [H] (hydrogen atom)	472.3
C-H	Nc1c[c]c(Cl)cn1 + [H] (hydrogen atom)	476.5

**Nc1ccc(F)nc1**

bond	radicals formed	bond dissociation enthalpy (kJ/mol)
N-H	[NH]c1ccc(F)nc1 + [H] (hydrogen atom)	379.0
C-N	[NH2] (amino radical) + Fc1cc[c]cn1	437.2
C-H	Nc1[c]nc(F)cc1 + [H] (hydrogen atom)	452.5
C-H	Nc1[c]cc(F)nc1 + [H] (hydrogen atom)	474.1
C-H	Nc1c[c]c(F)nc1 + [H] (hydrogen atom)	479.4
C-F	Nc1cc[c]nc1 + [F] (fluorine atom)	527.9

**Nc1ccc(N)nc1**

bond	radicals formed	bond dissociation enthalpy (kJ/mol)
N-H	[NH]c1ccc(N)nc1 + [H] (hydrogen atom)	361.0
N-H	[NH]c1ccc(N)cn1 + [H] (hydrogen atom)	373.9
C-N	[NH2] (amino radical) + Nc1cc[c]cn1	431.1
C-N	Nc1cc[c]nc1 + [NH2] (amino radical)	433.3
C-H	Nc1[c]nc(N)cc1 + [H] (hydrogen atom)	447.6
C-H	Nc1[c]cc(N)nc1 + [H] (hydrogen atom)	470.8
C-H	Nc1c[c]c(N)nc1 + [H] (hydrogen atom)	471.0